Computed geometry and vibrations of O=C(Cc1ccccn1)c1cccnc1, C12H10N2O (isolated molecules, Å, at the energy minimum)

25
O=C(Cc1ccccn1)c1cccnc1
O 2.6213 -0.6941 -0.2149
C 1.4379 -0.9317 -0.0739
C 0.8430 -1.0598 1.3168
C 0.1474 0.2197 1.7146
C 0.8862 1.3845 1.9239
C 0.2168 2.5453 2.2779
C -1.1661 2.5055 2.4069
C -1.8145 1.3011 2.1744
N -1.1822 0.1736 1.8339
C 0.5447 -1.0650 -1.2601
C 1.1056 -0.9963 -2.5356
C 0.2751 -1.1247 -3.6331
C -1.0883 -1.3111 -3.4158
N -1.6473 -1.3718 -2.2069
C -0.8339 -1.2517 -1.1525
H 0.1247 -1.8743 1.3699
H 1.6737 -1.2610 1.9901
H 1.9607 1.3671 1.8051
H 0.7617 3.4626 2.4496
H -1.7316 3.3841 2.6789
H -2.8905 1.2286 2.2638
H 2.1712 -0.8470 -2.6348
H 0.6632 -1.0829 -4.6400
H -1.7645 -1.4150 -4.2546
H -1.3144 -1.2856 -0.1835

Harmonic vibrations (cm^-1): 22, 37, 63, 90, 152, 174, 231, 317, 389, 395, 410, 418, 461, 488, 548, 610, 632, 634, 715, 724, 754, 763, 804, 823, 876, 911, 952, 966, 984, 999, 1012, 1015, 1018, 1034, 1046, 1068, 1069, 1115, 1127, 1162, 1173, 1222, 1243, 1271, 1276, 1304, 1314, 1344, 1375, 1450, 1469, 1483, 1511, 1522, 1617, 1619, 1638, 1639, 1735, 3080, 3144, 3176, 3178, 3187, 3190, 3202, 3202, 3215, 3216
Zero-point energy: 122.9 kcal/mol
Entropy at 298.15 K (vibrations below 60 cm^-1 counted as 60): 457.1 J/(mol K)
Rotational constants (GHz): 1.123, 0.402, 0.340